# Computed electron affinities of radicals (isolated molecules, 298.15 K, machine-learned potential, ±0.4 kcal/mol)

radical	anion	electron affinity (kcal/mol)
CC1C[C](C=O)C1	CC1C[C-](C=O)C1	36.0